Conformers, calculated (isolated molecules, atoms numbered as in the SMILES, hydrogens last, ±0.1 kcal/mol):

N#CCC[C@H](CN)C1CC1

| conformer | shape | relative energy (kcal/mol) |
| --- | --- | --- |
| 1 | C2-C3-C4-C5 59°; C3-C4-C5-C6 -178°; C4-C5-C6-N7 -66°; C5-C6-N7-H18 -76°; C4-C5-C8-C9 -93° | 0.00 |
| 2 | C2-C3-C4-C5 58°; C3-C4-C5-C6 -176°; C4-C5-C6-N7 174°; C5-C6-N7-H18 -61°; C4-C5-C8-C9 -85° | 0.87 |
| 3 | C2-C3-C4-C5 -77°; C3-C4-C5-C6 64°; C4-C5-C6-N7 55°; C5-C6-N7-H18 -92°; C4-C5-C8-C9 -76° | 1.33 |
| 4 | C2-C3-C4-C5 175°; C3-C4-C5-C6 54°; C4-C5-C6-N7 50°; C5-C6-N7-H18 63°; C4-C5-C8-C9 -148° | 1.46 |
| 5 | C2-C3-C4-C5 -57°; C3-C4-C5-C6 -65°; C4-C5-C6-N7 177°; C5-C6-N7-H18 -64°; C4-C5-C8-C9 -76° | 1.50 |

NC(=O)c1nc(C(F)(F)F)ns1

| conformer | shape | relative energy (kcal/mol) |
| --- | --- | --- |
| 1 | H13-N1-C2-O3 -179°; N1-C2-C4-N5 0°; N5-C6-C7-F8 -121° | 0.00 |
| 2 | H13-N1-C2-O3 -8°; N1-C2-C4-N5 -147°; N5-C6-C7-F8 177° | 7.00 |

Cl[C@H]1C[C@H]([C@H](CCC2CCCC2)Sc2ncns2)[C@H]2CNC[C@@H]21

| conformer | shape | relative energy (kcal/mol) |
| --- | --- | --- |
| 1 | C3-C4-C5-C6 63°; C4-C5-C6-C7 58°; C5-C6-C7-C8 56°; C6-C7-C8-C9 177°; C4-C5-S13-C14 -155° | 0.00 |
| 2 | C3-C4-C5-C6 59°; C4-C5-C6-C7 58°; C5-C6-C7-C8 177°; C6-C7-C8-C9 -63°; C4-C5-S13-C14 -93° | 0.01 |
| 3 | C3-C4-C5-C6 -174°; C4-C5-C6-C7 -59°; C5-C6-C7-C8 -176°; C6-C7-C8-C9 65°; C4-C5-S13-C14 -108° | 0.50 |
| 4 | C3-C4-C5-C6 61°; C4-C5-C6-C7 61°; C5-C6-C7-C8 171°; C6-C7-C8-C9 179°; C4-C5-S13-C14 -158° | 0.87 |

Cl[C@H]1C[C@H]([C@@H](CCC2CCCC2)Sc2ncns2)[C@H]2CNC[C@H]21

| conformer | shape | relative energy (kcal/mol) |
| --- | --- | --- |
| 1 | C3-C4-C5-C6 79°; C4-C5-C6-C7 -164°; C5-C6-C7-C8 178°; C6-C7-C8-C9 179°; C4-C5-S13-C14 93° | 0.00 |
| 2 | C3-C4-C5-C6 176°; C4-C5-C6-C7 -172°; C5-C6-C7-C8 55°; C6-C7-C8-C9 175°; C4-C5-S13-C14 102° | 0.06 |
| 3 | C3-C4-C5-C6 -179°; C4-C5-C6-C7 -59°; C5-C6-C7-C8 -176°; C6-C7-C8-C9 -178°; C4-C5-S13-C14 96° | 0.69 |
| 4 | C3-C4-C5-C6 174°; C4-C5-C6-C7 -66°; C5-C6-C7-C8 -174°; C6-C7-C8-C9 -64°; C4-C5-S13-C14 157° | 1.21 |
| 5 | C3-C4-C5-C6 -48°; C4-C5-C6-C7 -163°; C5-C6-C7-C8 178°; C6-C7-C8-C9 63°; C4-C5-S13-C14 73° | 1.21 |

CC#C/C(C)=N\O

| conformer | shape | relative energy (kcal/mol) |
| --- | --- | --- |
| 1 | C4-N6-O7-H14 -180° | 0.00 |
| 2 | C4-N6-O7-H14 -180° | 0.01 |

NS(=O)(=O)[C@]1(NC(=O)[C@H]2OCC[C@@H]3CCOC[C@@H]32)CCCCO1

| conformer | shape | relative energy (kcal/mol) |
| --- | --- | --- |
| 1 | H24-N1-S2-O3 129°; N1-S2-C5-N6 -49°; S2-C5-N6-C7 -90°; C5-N6-C7-O8 -16°; N6-C7-C9-O10 120°; hydrogen bond N1-H···O16 2.11 Å | 0.00 |
| 2 | H24-N1-S2-O3 151°; N1-S2-C5-N6 64°; S2-C5-N6-C7 -146°; C5-N6-C7-O8 -7°; N6-C7-C9-O10 132°; hydrogen bond N1-H···O16 2.07 Å; hydrogen bond N6-H···O4 2.25 Å | 1.97 |
| 3 | H24-N1-S2-O3 -64°; N1-S2-C5-N6 -85°; S2-C5-N6-C7 55°; C5-N6-C7-O8 5°; N6-C7-C9-O10 -14°; hydrogen bond N1-H···O8 1.88 Å; hydrogen bond N6-H···O10 2.01 Å | 2.73 |
| 4 | H24-N1-S2-O3 -128°; N1-S2-C5-N6 70°; S2-C5-N6-C7 -180°; C5-N6-C7-O8 17°; N6-C7-C9-O10 -6°; hydrogen bond N6-H···O3 2.24 Å | 2.99 |
| 5 | H24-N1-S2-O3 -43°; N1-S2-C5-N6 -73°; S2-C5-N6-C7 173°; C5-N6-C7-O8 -4°; N6-C7-C9-O10 23°; hydrogen bond N6-H···O3 2.29 Å | 3.31 |